Bond lengths and angles of O=C(C(=O)C(F)F)c1ccncc1 (calculated, gas phase, atoms numbered as in the SMILES, hydrogens last)

bond	length (Å)
O1=C2	1.214
C2-C3	1.529
C3=O4	1.201
C3-C5	1.534
C5-F6	1.339
C5-F7	1.359
C2-C8	1.483
C8:C9	1.394
C9:C10	1.386
C10:N11	1.338
N11:C12	1.333
C12:C13	1.392
C13:C8	1.392
C5-H14	1.088
C9-H15	1.080
C10-H16	1.082
C12-H17	1.082
C13-H18	1.079

angle	value (degrees)
O1-C2-C3	115.8
O1-C2-C8	123.3
C3-C2-C8	120.8
C2-C3-O4	123.4
C2-C3-C5	113.9
O4-C3-C5	122.6
C3-C5-F6	109.6
C3-C5-F7	106.9
F6-C5-F7	108.6
C2-C8-C9	118.3
C2-C8-C13	123.0
C9-C8-C13	118.7
C8-C9-C10	118.5
C9-C10-N11	123.6